## Deprotonation enthalpies, computed (isolated molecules, 298.15 K, ±0.6 kcal/mol)

### CC(=O)CC(=O)c1cccc(C2CC2)c1

ion formed: atom | deprotonation enthalpy (kcal/mol)
- CC(=O)[CH-]C(=O)c1cccc(C2CC2)c1: C | 338.4
- [CH2-]C(=O)CC(=O)c1cccc(C2CC2)c1: C | 353.7

### CC(=O)CC(=O)c1cccc(C=O)c1

- CC(=O)[CH-]C(=O)c1cccc(C=O)c1: C | 331.6
- [CH2-]C(=O)CC(=O)c1cccc(C=O)c1: C | 350.7

### CC(=O)CC(=O)c1cccc(NC(C)=O)c1

- CC(=O)[CH-]C(=O)c1cccc(NC(C)=O)c1: C | 335.0
- CC(=O)CC(=O)c1cccc([N-]C(C)=O)c1: N | 339.4
- [CH2-]C(=O)CC(=O)c1cccc(NC(C)=O)c1: C | 351.2
- [CH2-]C(=O)Nc1cccc(C(=O)CC(C)=O)c1: C | 359.3

### CC(=O)CC(=O)c1cccc(S(C)(=O)=O)c1

- CC(=O)[CH-]C(=O)c1cccc(S(C)(=O)=O)c1: C | 330.4
- [CH2-]C(=O)CC(=O)c1cccc(S(C)(=O)=O)c1: C | 345.2
- [CH2-]S(=O)(=O)c1cccc(C(=O)CC(C)=O)c1: C | 356.4